Computed reaction enthalpies from bond strengths (gas phase, 298.15 K, bond dissociation enthalpies in kcal/mol, ±0.5 kcal/mol)

CC(N)CC(F)(F)F + [H][H] → N + CCCC(F)(F)F: ΔH -16.5 kcal/mol
  broken: N-C in CC(N)CC(F)(F)F 86.1, H-H in [H][H] 104.1
  formed: N-H in N 107.2, C-H in CCCC(F)(F)F 99.5